Geometry (computed, isolated molecules, Å, at the energy minimum)

28
C8H17NO2
H 0.414 2.253 3.095
O 2.537 -1.933 0.421
H -0.130 -2.451 0.218
H 0.872 -0.490 1.177
H -1.580 -2.809 -0.714
H 0.643 0.052 -1.780
C 1.257 -0.066 0.251
C 2.081 1.183 0.567
C -1.068 -0.711 -0.704
H 1.944 3.069 1.560
H -2.197 0.672 0.528
H 0.436 2.566 0.787
H -2.751 -1.001 0.624
H 2.434 1.635 -0.362
O 0.877 1.600 2.569
H 2.956 0.894 1.151
H -1.406 -0.700 -2.847
H -2.856 -1.018 -1.891
C -0.684 -2.189 -0.684
N 2.241 -1.032 -0.326
H -0.148 1.224 -0.747
C 1.299 2.211 1.357
H -1.278 -0.510 1.460
C -1.865 -0.368 0.553
C 0.178 0.182 -0.798
H -0.066 -2.445 -1.546
H -2.206 0.620 -1.987
C -1.935 -0.436 -1.931

Structure: CC(C)(C)C[C@H](CCO)N=O

25
C7H15NO2
H -0.761 2.737 1.783
H 0.351 2.912 0.422
H -1.357 -0.925 1.404
C 1.168 -1.320 -2.067
H -1.848 0.544 2.239
C 0.281 -1.061 -0.848
O -1.287 -2.684 -0.676
H 0.613 -3.118 -2.570
H 1.113 -0.486 1.832
H 2.134 -0.854 -1.883
C -1.526 0.144 1.277
H -2.342 0.277 0.565
C 0.124 0.437 -0.614
C 0.880 0.578 1.781
H -0.630 0.805 -1.317
H 0.721 -0.843 -2.945
N -1.038 -1.633 -1.219
C -0.525 2.370 0.784
H 0.673 -1.609 0.009
O 1.423 -2.688 -2.290
C -0.263 0.865 0.809
H 1.064 0.931 -0.876
H 1.785 1.112 1.485
H 0.611 0.904 2.786
H -1.364 2.606 0.128

Structure: CC(C)(C)C[C@H](CO)N=O

24
C7H12F3NO
C 0.723 -1.539 -0.881
H 0.367 -2.206 1.742
C -1.910 2.095 -0.260
H -0.018 -0.599 2.362
H -1.821 -0.017 -0.315
C 0.214 0.781 -0.008
H 1.247 -1.096 -1.729
H 1.209 -2.485 -0.641
H 0.890 1.275 -0.710
N -1.064 0.811 -2.117
H 2.633 -1.395 1.083
F -3.077 2.184 -0.903
H -0.297 -1.764 -1.193
C -1.185 0.814 -0.618
H 2.816 -0.023 -0.013
H 0.214 1.382 0.903
C -0.048 -1.234 1.475
H -1.093 -1.388 1.204
C 0.757 -0.615 0.334
O -1.659 -0.096 -2.636
C 2.204 -0.436 0.789
F -2.170 2.134 1.051
F -1.198 3.180 -0.564
H 2.264 0.238 1.645

Structure: CC(C)(C)C[C@H](N=O)C(F)(F)F

31
C12H17NO
H -0.604 -2.561 2.244
C -1.270 0.480 -4.209
H -0.159 1.099 3.065
C 0.757 0.555 2.829
C -0.363 -1.667 2.821
H -1.300 -1.210 3.145
H 1.433 1.239 2.316
H 2.411 -0.696 1.008
H 2.336 -1.646 2.486
N -0.222 2.082 0.311
H -1.645 0.418 -5.221
H 0.188 -1.975 3.710
C -0.304 0.637 -1.592
C 0.224 0.730 -0.184
H 1.590 -2.260 1.008
H -0.502 -1.251 0.155
H -3.221 0.640 -3.326
H -1.355 -0.005 1.046
H -2.370 0.778 -1.017
C 0.098 0.443 -3.968
C -1.677 0.678 -1.841
C 0.462 -0.686 1.990
H 1.231 0.266 3.768
H 1.644 0.511 -2.479
H 1.315 0.729 -0.198
C -0.359 -0.339 0.739
C 0.578 0.531 -2.665
C -2.156 0.602 -3.143
C 1.775 -1.359 1.595
O 0.672 2.885 0.397
H 0.792 0.351 -4.791

Structure: CC(C)(C)C[C@H](N=O)c1ccccc1

21
C6H11NO3
C 0.772 1.143 -0.329
C -1.579 -1.559 1.184
O -2.027 -2.759 0.772
C 2.060 0.837 0.424
O -2.546 0.508 -0.514
C -0.441 0.511 0.361
N -1.648 1.230 -0.158
H -0.048 0.926 -2.336
C -0.557 -0.991 0.237
H 0.398 -1.455 0.488
H 2.290 -0.229 0.404
H 1.994 1.150 1.465
H 2.898 1.358 -0.036
H -0.431 0.799 1.417
H -0.812 -1.294 -0.776
H 1.673 1.297 -2.284
H 1.118 -0.324 -1.892
C 0.878 0.735 -1.794
H -2.652 -3.060 1.445
O -1.940 -1.045 2.210
H 0.601 2.222 -0.288

Structure: CC(C)[C@H](CC(=O)O)N=O

19
C5H11NO2
C -0.040 -0.599 -0.618
H 0.674 1.187 2.256
H -0.027 -1.619 -0.222
O -1.908 -1.428 -1.601
H 1.169 -0.450 1.837
H -0.473 1.384 0.034
H -1.737 0.753 2.079
H 0.573 1.198 -2.411
N -1.148 -0.489 -1.598
H 1.276 -1.013 -2.266
H -1.407 -0.951 1.772
C -0.305 0.413 0.503
O 1.330 1.018 -1.848
C 0.905 0.525 1.422
H -2.436 -0.039 0.670
C 1.231 -0.324 -1.417
C -1.547 0.021 1.296
H 1.771 0.930 0.904
H 2.099 -0.517 -0.792

Structure: CC(C)[C@H](CO)N=O